# Reaction enthalpies from bond strengths, calculated (gas phase, 298.15 K, bond dissociation enthalpies in kcal/mol, ±0.5 kcal/mol)

CSC1CN(O)CCO1 + CCl (chloromethane) → C (methane) + ON1CCOC(SCCl)C1; broken H-C in CSC1CN(O)CCO1 95.6, C-Cl in CCl (chloromethane) 83.6; formed H-C in C (methane) 104.7, C-Cl in ON1CCOC(SCCl)C1 78.3; ΔH 179.2 - 183.0 = -3.8 kcal/mol

O=C(O)CC(=O)c1ccco1 + ClCl (chlorine) → O=C(O)C(Cl)C(=O)c1ccco1 + Cl (hydrogen chloride); broken C-H in O=C(O)CC(=O)c1ccco1 91.0, Cl-Cl in ClCl (chlorine) 57.8; formed C-Cl in O=C(O)C(Cl)C(=O)c1ccco1 67.3, H-Cl in Cl (hydrogen chloride) 103.0; ΔH 148.8 - 170.3 = -21.5 kcal/mol

CC(O)C(N)=O + S (hydrogen sulfide) → NS + CC(O)C=O; broken N-C in CC(O)C(N)=O 100.6, S-H in S (hydrogen sulfide) 90.9; formed N-S in NS 66.6, C-H in CC(O)C=O 91.2; ΔH 191.5 - 157.8 = 33.7 kcal/mol

CCCC(=O)O + Br (hydrogen bromide) → CCCBr + O=CO (formic acid); broken C-C in CCCC(=O)O 93.1, Br-H in Br (hydrogen bromide) 87.2; formed C-Br in CCCBr 71.4, C-H in O=CO (formic acid) 98.4; ΔH 180.3 - 169.8 = 10.5 kcal/mol

COCCC#CCF + ClCl (chlorine) → FCC#CCCOCCl + Cl (hydrogen chloride); broken C-H in COCCC#CCF 96.6, Cl-Cl in ClCl (chlorine) 57.8; formed C-Cl in FCC#CCCOCCl 83.4, H-Cl in Cl (hydrogen chloride) 103.0; ΔH 154.4 - 186.4 = -32.0 kcal/mol

Clc1nnsc1Cl + CCl (chloromethane) → Cc1snnc1Cl + ClCl (chlorine); broken C-Cl in Clc1nnsc1Cl 97.4, C-Cl in CCl (chloromethane) 83.6; formed C-C in Cc1snnc1Cl 112.1, Cl-Cl in ClCl (chlorine) 57.8; ΔH 181.0 - 169.9 = 11.1 kcal/mol

CS(=O)(=O)CCCCCCl + C (methane) → CS(C)(=O)=O (dimethyl sulfone) + CCCCCCl; broken S-C in CS(=O)(=O)CCCCCCl 72.1, C-H in C (methane) 104.7; formed S-C in CS(C)(=O)=O (dimethyl sulfone) 72.3, C-H in CCCCCCl 101.4; ΔH 176.8 - 173.7 = 3.1 kcal/mol